## Geometry and vibrations (computed, isolated molecules, Å, at the energy minimum)

### FC(F)(F)C/C=C/CC(F)(F)F, C6H6F6

18
FC(F)(F)C/C=C/CC(F)(F)F C6H6F6
F 0.819 1.131 2.872
H 0.935 -1.206 1.720
C -1.873 -0.605 -2.244
H -0.939 1.209 -1.717
F -2.653 -0.051 -3.179
F 2.559 1.621 1.700
H 1.077 0.976 -0.472
F -0.816 -1.132 -2.870
C 0.625 0.192 0.125
C 1.467 -0.409 1.205
F -2.560 -1.620 -1.703
C 1.875 0.605 2.243
C -1.469 0.408 -1.204
H -1.077 -0.976 0.472
H 2.390 -0.821 0.797
F 2.659 0.053 3.175
C -0.625 -0.192 -0.125
H -2.394 0.815 -0.795

Vibrational wavenumbers, cm⁻¹: 24, 47, 66, 71, 82, 209, 268, 276, 294, 368, 378, 443, 490, 542, 543, 558, 595, 638, 687, 786, 853, 868, 931, 937, 1000, 1066, 1102, 1120, 1184, 1186, 1187, 1276, 1291, 1299, 1316, 1343, 1350, 1389, 1422, 1476, 1476, 1736, 3069, 3070, 3128, 3129, 3162, 3168
Zero-point energy: 75.6 kcal/mol
Entropy at 298.15 K (vibrations below 60 cm^-1 counted as 60): 456.3 J/(mol K)
Rotational constants (GHz): 2.594, 0.290, 0.289

### FC(F)(F)C/C=C\CC(F)(F)F, C6H6F6

18
FC(F)(F)C/C=C\CC(F)(F)F C6H6F6
H 0.890 -0.799 2.190
F -0.386 3.168 -1.168
H -1.448 -0.140 1.870
F 1.348 2.204 -0.325
H 0.438 0.023 -1.400
C -0.300 0.811 -1.274
F -0.644 -2.871 1.690
H -0.950 0.796 -2.148
C -0.762 -0.089 1.035
H 1.287 -0.529 0.502
C -1.107 0.648 -0.021
H -2.044 1.188 0.013
C 0.440 2.124 -1.307
C 0.298 -2.343 0.899
F 1.422 -3.039 1.100
F -0.080 -2.561 -0.367
F 1.093 2.284 -2.462
C 0.506 -0.876 1.174

Vibrational wavenumbers, cm⁻¹: 19, 26, 49, 83, 107, 221, 226, 349, 355, 393, 399, 462, 526, 542, 543, 550, 602, 616, 685, 770, 854, 874, 908, 965, 981, 1011, 1073, 1122, 1179, 1184, 1187, 1272, 1284, 1294, 1315, 1321, 1382, 1393, 1445, 1477, 1504, 1722, 3084, 3087, 3138, 3145, 3175, 3193
Zero-point energy: 75.9 kcal/mol
Entropy at 298.15 K (vibrations below 60 cm^-1 counted as 60): 443.5 J/(mol K)
Rotational constants (GHz): 2.025, 0.393, 0.378

### FC(F)(F)C/C=C/CC1CC1, C8H11F3

22
FC(F)(F)C/C=C/CC1CC1 C8H11F3
F 3.094 -2.634 -0.004
C 0.475 -1.508 0.347
C -2.008 2.267 -1.699
H 1.245 -1.321 2.340
C -1.232 0.008 -0.677
H 0.077 1.584 -1.466
H -2.275 -0.033 -0.346
H -2.983 1.816 -1.805
H 0.501 -2.095 -0.564
H -1.140 -0.665 -1.531
H -2.176 2.301 0.516
C 2.831 -1.885 1.077
H 1.178 -2.982 1.743
F 3.612 -2.337 2.067
C -1.521 2.559 -0.304
F 3.228 -0.639 0.799
H -0.928 3.447 -0.151
C -0.337 -0.455 0.429
H -0.351 0.135 1.341
C 1.375 -1.948 1.459
C -0.925 1.427 -1.090
H -1.739 2.958 -2.483

Vibrational wavenumbers, cm⁻¹: 24, 46, 66, 101, 104, 202, 268, 281, 307, 369, 383, 453, 518, 542, 585, 652, 774, 798, 819, 841, 865, 899, 927, 945, 990, 1002, 1049, 1074, 1082, 1100, 1126, 1144, 1180, 1183, 1203, 1226, 1260, 1284, 1300, 1316, 1336, 1360, 1406, 1421, 1473, 1476, 1484, 1519, 1730, 3017, 3064, 3071, 3124, 3136, 3140, 3147, 3159, 3164, 3228, 3241
Zero-point energy: 111.5 kcal/mol
Entropy at 298.15 K (vibrations below 60 cm^-1 counted as 60): 444.3 J/(mol K)
Rotational constants (GHz): 2.834, 0.379, 0.370

### FC/C=C/CC1CC1, C7H11F

19
FC/C=C/CC1CC1 C7H11F
H 1.563 -0.177 -1.106
H -3.141 -1.054 -2.016
C -3.092 -0.710 -0.983
H 0.438 -0.044 1.743
H 3.714 0.375 0.022
C 1.866 1.610 0.146
C 0.387 -0.445 0.727
H 2.883 0.318 1.641
H 2.149 2.210 -0.704
C 1.502 0.171 -0.083
C -1.793 -1.059 -0.349
F -4.140 -1.334 -0.307
H 0.525 -1.526 0.799
H -1.536 -2.111 -0.310
H -3.268 0.364 -0.951
C 2.802 0.513 0.581
C -0.956 -0.144 0.141
H 1.328 2.140 0.919
H -1.235 0.904 0.090

Vibrational wavenumbers, cm⁻¹: 45, 68, 101, 126, 237, 286, 318, 395, 501, 529, 770, 798, 812, 840, 914, 932, 987, 997, 998, 1033, 1049, 1076, 1102, 1124, 1144, 1183, 1204, 1227, 1250, 1276, 1304, 1328, 1355, 1413, 1422, 1473, 1485, 1516, 1519, 1727, 3020, 3055, 3073, 3110, 3136, 3141, 3147, 3159, 3162, 3228, 3241
Zero-point energy: 103.4 kcal/mol
Entropy at 298.15 K (vibrations below 60 cm^-1 counted as 60): 389.6 J/(mol K)
Rotational constants (GHz): 8.456, 0.652, 0.635

### FC/C=C/CCc1ccccc1, C11H13F

25
FC/C=C/CCc1ccccc1 C11H13F
C -1.495 -0.817 -0.018
H 3.088 2.734 1.869
H 1.865 -1.012 0.188
C -2.212 -1.931 0.129
H 0.258 0.427 -2.708
C -2.392 -2.607 1.441
H -3.444 -2.685 1.716
H 3.179 0.260 1.847
C 0.187 -0.042 -1.725
H -1.849 -2.085 2.228
H -1.674 0.917 -1.236
C 1.823 0.070 0.195
H -1.004 -0.393 0.852
C 0.984 2.122 -0.717
H 0.374 2.648 -1.442
C 1.721 2.843 0.215
H 0.573 -1.058 -1.820
C 2.563 0.787 1.131
C 2.513 2.176 1.145
C -1.294 -0.105 -1.317
F -1.900 -3.911 1.378
H -1.866 -0.604 -2.100
H -2.704 -2.384 -0.725
C 1.025 0.727 -0.739
H 1.681 3.923 0.214

Vibrational wavenumbers, cm⁻¹: 25, 30, 65, 97, 136, 155, 234, 261, 354, 411, 418, 435, 499, 515, 580, 629, 712, 760, 778, 821, 853, 861, 930, 957, 978, 988, 1002, 1005, 1019, 1027, 1032, 1050, 1101, 1117, 1142, 1171, 1186, 1199, 1226, 1239, 1271, 1324, 1326, 1334, 1351, 1370, 1382, 1417, 1486, 1488, 1497, 1516, 1533, 1632, 1654, 1728, 3028, 3042, 3055, 3082, 3094, 3109, 3140, 3157, 3165, 3172, 3186, 3195, 3207
Zero-point energy: 132.9 kcal/mol
Entropy at 298.15 K (vibrations below 60 cm^-1 counted as 60): 448.7 J/(mol K)
Rotational constants (GHz): 1.689, 0.418, 0.369

### FC/C=C/CF, C4H6F2

12
FC/C=C/CF C4H6F2
H 1.518 -1.825 -1.147
H -0.296 1.276 2.293
C 0.416 -0.109 -0.507
F -0.372 -2.338 -0.723
C -0.415 0.109 0.507
F 0.379 2.335 0.731
H -1.072 -0.679 0.850
H 1.074 0.679 -0.851
H 0.284 -1.277 -2.292
H -1.516 1.828 1.137
C -0.515 1.406 1.233
C 0.514 -1.406 -1.233

Vibrational wavenumbers, cm⁻¹: 82, 172, 203, 231, 236, 559, 710, 723, 896, 990, 993, 1047, 1052, 1128, 1130, 1272, 1279, 1292, 1320, 1415, 1434, 1511, 1511, 1747, 3046, 3047, 3089, 3090, 3181, 3184
Zero-point energy: 59.4 kcal/mol
Entropy at 298.15 K (vibrations below 60 cm^-1 counted as 60): 330.7 J/(mol K)
Rotational constants (GHz): 11.261, 1.556, 1.391